Calculated positions (Å), a relaxed molecule. Atoms in the order of the SMILES, hydrogens last

{"atoms": ["C", "C", "O", "C", "C", "N", "C", "N", "C", "C", "C", "O", "H", "H", "H", "H", "H", "H", "H", "H", "H", "H", "H", "H"],
 "positions": [[1.93, -2.41, -2.27], [1.44, -1.94, -0.93], [1.57, -2.6, 0.07], [0.77, -0.57, -0.92], [0.07, -0.19, 0.39], [1.04, -0.13, 1.46], [-1.03, -1.17, 0.62], [-1.91, -1.92, 0.75], [-0.57, 1.19, 0.2], [-1.35, 1.71, 1.39], [-2.19, 2.93, 1.12], [-1.3, 1.19, 2.48], [2.55, -3.28, -2.15], [1.07, -2.66, -2.9], [2.48, -1.61, -2.78], [0.07, -0.53, -1.76], [1.55, 0.17, -1.11], [0.57, 0.12, 2.32], [1.45, -1.05, 1.58], [0.23, 1.9, -0.01], [-1.23, 1.19, -0.67], [-3.04, 2.65, 0.49], [-1.62, 3.68, 0.58], [-2.56, 3.34, 2.06]]}

Bonds of each atom but hydrogen, with their lengths:
C1: C2 1.50, H13 1.08, H14 1.09, H15 1.10
C2: C1 1.50, O3 1.21, C4 1.53
O3: C2 1.21
C4: C2 1.53, C5 1.53, H16 1.09, H17 1.09
C5: C4 1.53, N6 1.45, C7 1.49, C9 1.53
N6: C5 1.45, H18 1.01, H19 1.01
C7: C5 1.49, N8 1.16
N8: C7 1.16
C9: C5 1.53, C10 1.51, H20 1.09, H21 1.09
C10: C9 1.51, C11 1.51, O12 1.21
C11: C10 1.51, H22 1.09, H23 1.09, H24 1.09
O12: C10 1.21

Double bonds: C2=O3, C10=O12
Triple bond: C7#N8

SMILES: CC(=O)CC(N)(C#N)CC(C)=O